Conformers, computed (gas phase, atoms numbered as in the SMILES, hydrogens last, ±0.1 kcal/mol)

CC(=O)CCC(=O)/C=C(\O)C(N)=O

conformer	shape	ΔE (kcal/mol)
1	C1-C2-C4-C5 158°; C2-C4-C5-C6 -67°; C4-C5-C6-O7 -3°; C5-C6-C8-C9 180°; C8-C9-O10-H22 0°; hydrogen bond O10-H···O7 1.67 Å	0.00
2	C1-C2-C4-C5 163°; C2-C4-C5-C6 -67°; C4-C5-C6-O7 -8°; C5-C6-C8-C9 180°; C8-C9-O10-H22 0°; hydrogen bond O10-H···O7 1.66 Å	0.01
3	C1-C2-C4-C5 154°; C2-C4-C5-C6 -67°; C4-C5-C6-O7 1°; C5-C6-C8-C9 -179°; C8-C9-O10-H22 0°; hydrogen bond O10-H···O7 1.67 Å	0.02
4	C1-C2-C4-C5 -179°; C2-C4-C5-C6 -180°; C4-C5-C6-O7 0°; C5-C6-C8-C9 -180°; C8-C9-O10-H22 0°; hydrogen bond O10-H···O7 1.66 Å	1.15

N[C@H]1CC[C@H]2NCC[C@H]2C1

conformer	shape	ΔE (kcal/mol)
1	H11-N1-C2-C3 179°; N1 on C2 equatorial; N6 on C5 axial; C8 on C9 equatorial	0.00
2	H11-N1-C2-C3 172°	3.42
3	H11-N1-C2-C3 -64°	3.56
4	H11-N1-C2-C3 55°	3.63
5	H11-N1-C2-C3 -180°	4.15

N[C@H]1CC[C@@H]2NCC[C@@H]2C1

conformer	shape	ΔE (kcal/mol)
1	H11-N1-C2-C3 178°; N1 on C2 axial; N6 on C5 axial; C8 on C9 equatorial	0.00
2	H11-N1-C2-C3 63°; N1 on C2 equatorial; N6 on C5 equatorial; C8 on C9 axial	0.39
3	H11-N1-C2-C3 56°; N1 on C2 axial; N6 on C5 axial; C8 on C9 equatorial	0.82
4	H11-N1-C2-C3 -65°; N1 on C2 axial; N6 on C5 axial; C8 on C9 equatorial	0.94
5	H11-N1-C2-C3 53°	2.06